Conformers of CC(C)(C)/C=C\c1cccc(OC(F)(F)F)c1, calculated (isolated molecules, atoms numbered as in the SMILES, hydrogens last, machine-learned potential, ±0.1 kcal/mol)

| conformer | shape | ΔE (kcal/mol) |
| --- | --- | --- |
| 1 | C1-C2-C5-C6 -7°; C5-C6-C7-C8 101°; C10-C11-O12-C13 -94°; C11-O12-C13-F14 -61° | 0.00 |
| 2 | C1-C2-C5-C6 -145°; C5-C6-C7-C8 -72°; C10-C11-O12-C13 -92°; C11-O12-C13-F14 -61° | 0.23 |
| 3 | C1-C2-C5-C6 -142°; C5-C6-C7-C8 118°; C10-C11-O12-C13 -167°; C11-O12-C13-F14 -68° | 0.27 |
| 4 | C1-C2-C5-C6 -105°; C5-C6-C7-C8 85°; C10-C11-O12-C13 -177°; C11-O12-C13-F14 -62° | 0.60 |
| 5 | C1-C2-C5-C6 146°; C5-C6-C7-C8 76°; C10-C11-O12-C13 170°; C11-O12-C13-F14 -56° | 0.60 |